# Bond dissociation enthalpies of CC(=O)NCC(=O)N(C)CNC(C)=O, computed (isolated molecules, 298.15 K, machine-learned potential, ±2 kJ/mol)

| bond | radicals formed | bond dissociation enthalpy (kJ/mol) |
| --- | --- | --- |
| N-H | CC(=O)[N]CN(C)C(=O)CNC(C)=O + hydrogen atom, [H] | 465 |
| N-H | CC(=O)[N]CC(=O)N(C)CNC(C)=O + hydrogen atom, [H] | 460 |
| C-N | CC(=O)NCC(=O)N(C)C[NH] + acetyl radical, C[C]=O | 415 |
| C-H | [CH2]C(=O)NCC(=O)N(C)CNC(C)=O + hydrogen atom, [H] | 412 |
| C-H | [CH2]C(=O)NCN(C)C(=O)CNC(C)=O + hydrogen atom, [H] | 411 |
| C-N | acetyl radical, C[C]=O + CC(=O)NCN(C)C(=O)C[NH] | 411 |
| C-N | CC(=O)NC[C]=O + C[N]CNC(C)=O | 406 |
| C-N | CC([NH])=O + [CH2]C(=O)N(C)CNC(C)=O | 395 |
| C-H | [CH2]N(CNC(C)=O)C(=O)CNC(C)=O + hydrogen atom, [H] | 394 |
| C-N | [CH2]N(C)C(=O)CNC(C)=O + CC([NH])=O | 387 |
| C-H | CC(=O)N[CH]N(C)C(=O)CNC(C)=O + hydrogen atom, [H] | 385 |
| C-N | CC(=O)NC[N]C(=O)CNC(C)=O + methyl radical, [CH3] | 379 |
| C-C | methyl radical, [CH3] + CC(=O)NCN(C)C(=O)CN[C]=O | 375 |
| C-C | CC(=O)NCC(=O)N(C)CN[C]=O + methyl radical, [CH3] | 375 |
| C-N | C[N]C(=O)CNC(C)=O + [CH2]NC(C)=O | 374 |
| C-H | CC(=O)N[CH]C(=O)N(C)CNC(C)=O + hydrogen atom, [H] | 355 |
| C-C | [CH2]NC(C)=O + CC(=O)NCN(C)[C]=O | 347 |